## Calculated bond dissociation enthalpies (gas phase, 298.15 K, some bonds left out, ±0.02 eV)

### C=Cc1cc(C#N)c(OC)o1

bond  radicals formed                                bond dissociation enthalpy (eV)
C-C   [CH]=C (vinyl radical) + COc1o[c]cc1C#N        5.563
C-C   C=Cc1c[c]c(OC)o1 + [C]#N                       6.172
C-O   C=Cc1cc(C#N)[c]o1 + C[O] (methoxy radical)     4.854
C-O   C=Cc1cc(C#N)c([O])o1 + [CH3] (methyl radical)  1.906
C-H   [CH]=Cc1cc(C#N)c(OC)o1 + [H] (hydrogen atom)   4.906
C-H   C=[C]c1cc(C#N)c(OC)o1 + [H] (hydrogen atom)    4.587
C-H   C=Cc1[c]c(C#N)c(OC)o1 + [H] (hydrogen atom)    5.259
C-H   [CH2]Oc1oc(C=C)cc1C#N + [H] (hydrogen atom)    4.351

### COC(=O)C1CN(C2CC2)CCO1

bond  radicals formed                                   bond dissociation enthalpy (eV)
C-O   [CH3] (methyl radical) + [O]C(=O)C1CN(C2CC2)CCO1  3.781
C-O   C[O] (methoxy radical) + O=[C]C1CN(C2CC2)CCO1     4.275
C-C   CO[C]=O + [CH]1CN(C2CC2)CCO1                      3.847
C-N   COC(=O)C1C[N]CCO1 + [CH]1CC1                      3.992
C-H   [CH2]OC(=O)C1CN(C2CC2)CCO1 + [H] (hydrogen atom)  4.334
C-H   COC(=O)C1[CH]N(C2CC2)CCO1 + [H] (hydrogen atom)   4.083
C-H   COC(=O)C1CN([C]2CC2)CCO1 + [H] (hydrogen atom)    4.326
C-H   COC(=O)C1CN(C2[CH]C2)CCO1 + [H] (hydrogen atom)   4.737
C-H   COC(=O)C1CN(C2CC2)[CH]CO1 + [H] (hydrogen atom)   4.080
C-H   COC(=O)C1CN(C2CC2)C[CH]O1 + [H] (hydrogen atom)   4.224